**Bond lengths and angles of COc1cc2ccccc2nc1OC (calculated, gas phase, atoms numbered as in the SMILES, hydrogens last)**

| bond | length (Å) |
| --- | --- |
| C1-O2 | 1.415 |
| O2-C3 | 1.349 |
| C3:C4 | 1.362 |
| C4:C5 | 1.425 |
| C5:C6 | 1.410 |
| C6:C7 | 1.376 |
| C7:C8 | 1.407 |
| C8:C9 | 1.376 |
| C9:C10 | 1.408 |
| C10:N11 | 1.373 |
| N11:C12 | 1.295 |
| C12-O13 | 1.339 |
| O13-C14 | 1.426 |
| C12:C3 | 1.441 |
| C10:C5 | 1.410 |
| C1-H15 | 1.091 |
| C1-H16 | 1.084 |
| C1-H17 | 1.091 |
| C4-H18 | 1.080 |
| C6-H19 | 1.082 |
| C7-H20 | 1.081 |
| C8-H21 | 1.081 |
| C9-H22 | 1.081 |
| C14-H23 | 1.088 |
| C14-H24 | 1.084 |
| C14-H25 | 1.088 |

| angle | value (degrees) |
| --- | --- |
| C1-O2-C3 | 115.9 |
| O2-C3-C4 | 126.6 |
| O2-C3-C12 | 115.4 |
| C4-C3-C12 | 118.0 |
| C3-C4-C5 | 119.3 |
| C4-C5-C6 | 122.6 |
| C4-C5-C10 | 118.1 |
| C6-C5-C10 | 119.3 |
| C5-C6-C7 | 120.5 |
| C6-C7-C8 | 120.1 |
| C7-C8-C9 | 120.4 |
| C8-C9-C10 | 120.3 |
| C9-C10-N11 | 118.6 |
| C9-C10-C5 | 119.5 |